Conformers, calculated (isolated molecules, atoms numbered as in the SMILES, hydrogens last, ±0.4 kJ/mol)

O=Cc1ccc(CCl)[nH]1:

conformer,shape,relative energy (kJ/mol)
1,O1-C2-C3-C4 180°; C5-C6-C7-Cl8 114°,0.00
2,O1-C2-C3-C4 1°; C5-C6-C7-Cl8 138°,15.25

C=CCC(=O)/C=C/C(C)=O:

conformer,shape,relative energy (kJ/mol)
1,C1-C2-C3-C4 128°; C2-C3-C4-O5 6°; C3-C4-C6-C7 -2°; C6-C7-C8-C9 -1°,0.00
2,C1-C2-C3-C4 122°; C2-C3-C4-O5 94°; C3-C4-C6-C7 0°; C6-C7-C8-C9 0°,0.27
3,C1-C2-C3-C4 111°; C2-C3-C4-O5 -105°; C3-C4-C6-C7 7°; C6-C7-C8-C9 -1°,1.82
4,C1-C2-C3-C4 115°; C2-C3-C4-O5 111°; C3-C4-C6-C7 -180°; C6-C7-C8-C9 -1°,2.31
5,C1-C2-C3-C4 18°; C2-C3-C4-O5 -110°; C3-C4-C6-C7 178°; C6-C7-C8-C9 1°,5.22

C=CCC(=O)/C=C\C(C)=O:

conformer,shape,relative energy (kJ/mol)
1,C1-C2-C3-C4 117°; C2-C3-C4-O5 112°; C3-C4-C6-C7 -178°; C6-C7-C8-C9 81°,0.00
2,C1-C2-C3-C4 126°; C2-C3-C4-O5 149°; C3-C4-C6-C7 -50°; C6-C7-C8-C9 152°,0.52
3,C1-C2-C3-C4 -114°; C2-C3-C4-O5 -178°; C3-C4-C6-C7 -89°; C6-C7-C8-C9 -171°,0.79

C=CNC(=O)Nc1ccc(C)cc1:

conformer,shape,relative energy (kJ/mol)
1,C1-C2-N3-C4 175°; C2-N3-C4-O5 -1°; N3-C4-N6-C7 5°; C4-N6-C7-C8 -60°,0.00
2,C1-C2-N3-C4 -179°; C2-N3-C4-O5 -1°; N3-C4-N6-C7 -180°; C4-N6-C7-C8 0°,2.15
3,C1-C2-N3-C4 -173°; C2-N3-C4-O5 -164°; N3-C4-N6-C7 -177°; C4-N6-C7-C8 -173°,8.07
4,C1-C2-N3-C4 20°; C2-N3-C4-O5 -167°; N3-C4-N6-C7 178°; C4-N6-C7-C8 -169°,9.96
5,C1-C2-N3-C4 0°; C2-N3-C4-O5 2°; N3-C4-N6-C7 -179°; C4-N6-C7-C8 2°,12.82

C#CCOCc1ccc(C#N)cc1:

conformer,shape,relative energy (kJ/mol)
1,C2-C3-O4-C5 -63°; C3-O4-C5-C6 -66°; O4-C5-C6-C7 132°,0.00
2,C2-C3-O4-C5 68°; C3-O4-C5-C6 -175°; O4-C5-C6-C7 -131°,2.88
3,C2-C3-O4-C5 179°; C3-O4-C5-C6 -70°; O4-C5-C6-C7 139°,5.98
4,C2-C3-O4-C5 -68°; C3-O4-C5-C6 85°; O4-C5-C6-C7 42°,6.48

C(=C\C1CCC1)/c1cc2ccccc2cn1:

conformer,shape,relative energy (kJ/mol)
1,C1-C2-C3-C4 128°; C2-C1-C7-C8 -179°,0.00
2,C1-C2-C3-C4 -8°; C2-C1-C7-C8 -179°,1.71
3,C1-C2-C3-C4 128°; C2-C1-C7-C8 14°,6.23
4,C1-C2-C3-C4 53°; C2-C1-C7-C8 179°,8.43